Bond dissociation enthalpies, calculated (isolated molecules, 298.15 K, ±2 kJ/mol)

**C=C(S)COC=CS(C)=O**

bond: radicals formed; bond dissociation enthalpy (kJ/mol)
C-S: C=[C]COC=CS(C)=O + sulfanyl radical, [SH]; 361.1
C-C: C=[C]S + [CH2]OC=CS(C)=O; 396.3
C-O: [CH2]C(=C)S + CS(=O)C=C[O]; 221.8
C-O: C=C(S)C[O] + [CH]=CS(C)=O; 418.9
C-S: [CH]=COCC(=C)S + C[S]=O; 276.1
C-S: C=C(S)COC=C[S]=O + methyl radical, [CH3]; 214.1
C-H: [CH]=C(S)COC=CS(C)=O + hydrogen atom, [H]; 469.7
S-H: C=C([S])COC=CS(C)=O + hydrogen atom, [H]; 340.0
C-H: C=C(S)[CH]OC=CS(C)=O + hydrogen atom, [H]; 359.9
C-H: C=C(S)CO[C]=CS(C)=O + hydrogen atom, [H]; 446.0
C-H: C=C(S)COC=[C]S(C)=O + hydrogen atom, [H]; 448.7
C-H: [CH2]S(=O)C=COCC(=C)S + hydrogen atom, [H]; 429.6

**C=C([SiH3])COC=CSC**

C-Si: C=[C]COC=CSC + [SiH3]; 398.6
C-C: C=[C][SiH3] + [CH2]OC=CSC; 382.6
C-O: [CH2]C(=C)[SiH3] + CSC=C[O]; 175.6
C-O: C=C([SiH3])C[O] + [CH]=CSC; 420.3
C-S: [CH]=COCC(=C)[SiH3] + C[S]; 357.2
C-S: C=C([SiH3])COC=C[S] + methyl radical, [CH3]; 262.1
C-H: [CH]=C([SiH3])COC=CSC + hydrogen atom, [H]; 452.4
Si-H: C=C([SiH2])COC=CSC + hydrogen atom, [H]; 380.2
C-H: C=C([SiH3])[CH]OC=CSC + hydrogen atom, [H]; 347.6
C-H: C=C([SiH3])CO[C]=CSC + hydrogen atom, [H]; 454.6
C-H: C=C([SiH3])COC=[C]SC + hydrogen atom, [H]; 425.8
C-H: [CH2]SC=COCC(=C)[SiH3] + hydrogen atom, [H]; 394.0

**C=CC(=C)COC=CN(C)C**

C-C: vinyl radical, [CH]=C + C=[C]COC=CN(C)C; 481.2
C-C: C=[C]C=C + [CH2]OC=CN(C)C; 369.6
C-O: [CH2]C(=C)C=C + CN(C)C=C[O]; 150.4
C-O: C=CC(=C)C[O] + [CH]=CN(C)C; 402.1
C-N: [CH]=COCC(=C)C=C + C[N]C; 382.3
C-N: C=CC(=C)COC=C[N]C + methyl radical, [CH3]; 261.4
C-H: [CH]=CC(=C)COC=CN(C)C + hydrogen atom, [H]; 463.0
C-H: C=[C]C(=C)COC=CN(C)C + hydrogen atom, [H]; 429.9
C-H: [CH]=C(C=C)COC=CN(C)C + hydrogen atom, [H]; 475.6
C-H: C=CC(=C)[CH]OC=CN(C)C + hydrogen atom, [H]; 352.7
C-H: C=CC(=C)CO[C]=CN(C)C + hydrogen atom, [H]; 452.6
C-H: C=CC(=C)COC=[C]N(C)C + hydrogen atom, [H]; 432.3
C-H: [CH2]N(C)C=COCC(=C)C=C + hydrogen atom, [H]; 382.3